## Isomers of C14H13N (computed, gas phase, 298.15 K, ±0.011 eV)

| isomer | ΔH relative to the lowest isomer listed (eV) |
| --- | --- |
| CC#C[C@H]1CC[C@H]1c1ccc(C#N)cc1 | 0.053 |
| CC#C[C@H]1CC[C@@H]1c1ccc(C#N)cc1 | 0.000 |